**Heats of reaction (calculated, isolated molecules, 298.15 K, machine-learned potential, ±0.7 kcal/mol)**

reaction: ΔH (kcal/mol) | ΔG (kcal/mol)
C#CCOC(=O)CC(C)(O)O ⇌ C#CCOC(=O)CC(C)=O + O (water): 9.3 | -3.2
C#CCOC(=O)CC(C)=NC + O (water) ⇌ C#CCOC(=O)CC(C)=O + CN (methylamine): 1.4 | 0.3
C#CC (propyne) + COC(=O)CC(C)=O ⇌ C#CCOC(=O)CC(C)=O + C (methane): -0.2 | 1.4
C#CCO (hydroxymethylacetylene) + CC(=O)CC(=O)O ⇌ C#CCOC(=O)CC(C)=O + O (water): -3.1 | -1.6
C=CCOC(=O)CC(C)=O ⇌ C#CCOC(=O)CC(C)=O + [H][H] (hydrogen): 43.0 | 34.1
C#CCOC(=O)CC=O + CC (ethane) ⇌ C#CCOC(=O)CC(C)=O + C (methane): -10.5 | -9.4
C#CCOC(=O)CC(C)=NO + O (water) ⇌ C#CCOC(=O)CC(C)=O + NO (hydroxylamine): 11.6 | 10.0
C#CCOC(=O)CC(C)(O)OC ⇌ C#CCOC(=O)CC(C)=O + CO (methanol): 12.8 | -1.2
O=S(=O)(Cc1ccccc1)NC(O)Cl + Cl (hydrogen chloride) ⇌ O=S(=O)(Cc1ccccc1)NCO + ClCl (chlorine): 28.9 | 28.1
O=[N+]([O-])c1cccc(CS(=O)(=O)NCO)c1 + O (water) ⇌ O=S(=O)(Cc1ccccc1)NCO + O[N+](=O)[O-] (nitric acid): 27.3 | 25.3
O=S(=O)(Cc1ccc(Cl)cc1)NCO + Cl (hydrogen chloride) ⇌ O=S(=O)(Cc1ccccc1)NCO + ClCl (chlorine): 29.0 | 28.4
CS(=O)(=O)NCO + Cc1ccccc1 (toluene) ⇌ O=S(=O)(Cc1ccccc1)NCO + C (methane): -4.3 | -0.9
O=CNS(=O)(=O)Cc1ccccc1 + [H][H] (hydrogen) ⇌ O=S(=O)(Cc1ccccc1)NCO: -11.0 | -2.1
O=S(=O)(NCO)C(Cl)c1ccccc1 + Cl (hydrogen chloride) ⇌ O=S(=O)(Cc1ccccc1)NCO + ClCl (chlorine): 23.1 | 22.6
O=S(=O)(Cc1ccccc1Cl)NCO + Cl (hydrogen chloride) ⇌ O=S(=O)(Cc1ccccc1)NCO + ClCl (chlorine): 27.4 | 26.8
O=[N+]([O-])c1ccccc1CS(=O)(=O)NCO + O (water) ⇌ O=S(=O)(Cc1ccccc1)NCO + O[N+](=O)[O-] (nitric acid): 26.2 | 24.2